# Computed geometry and vibrations (isolated molecules, Å, at the energy minimum)

## Cc1ccc(N)cc1B(O)O, C7H10BNO2

21
Cc1ccc(N)cc1B(O)O C7H10BNO2
O 1.58 -2.20 1.58
C 0.31 0.22 -1.08
C 0.45 -0.34 0.20
B 1.68 -1.21 0.63
O 2.91 -1.00 0.09
H 0.68 -2.35 1.86
H 2.28 0.51 -1.90
C -1.69 0.64 0.88
H -3.25 1.63 1.71
C 1.34 0.04 -2.17
H -0.45 -0.53 2.15
H 0.98 0.47 -3.10
C -0.83 0.97 -1.35
H 3.55 -1.61 0.45
H 1.55 -1.02 -2.34
C -0.55 -0.12 1.15
H -2.36 0.73 2.79
H -2.70 1.77 -0.64
H -0.96 1.41 -2.34
N -2.69 0.80 1.84
C -1.82 1.19 -0.40

Vibrational wavenumbers, cm⁻¹: 47, 110, 130, 149, 167, 254, 290, 320, 338, 354, 417, 468, 480, 524, 542, 562, 604, 652, 691, 716, 742, 769, 834, 887, 921, 959, 1004, 1020, 1039, 1064, 1101, 1119, 1169, 1235, 1284, 1312, 1315, 1384, 1406, 1424, 1476, 1492, 1500, 1538, 1625, 1656, 1670, 3047, 3117, 3128, 3132, 3165, 3182, 3561, 3662, 3850, 3886
Zero-point energy: 4.618 eV
Entropy at 298.15 K (vibrations below 60 cm^-1 counted as 60): 423.6 J/(mol K)
Rotational constants (GHz): 1.692, 0.845, 0.580

## Cc1ccc(N)cc1C(=O)O[C@H]1NCCCO[C@@H]2CCN[C@@H]21, C16H23N3O3

45
Cc1ccc(N)cc1C(=O)O[C@H]1NCCCO[C@@H]2CCN[C@@H]21 C16H23N3O3
C -1.75 0.21 -2.64
C -0.73 0.98 0.82
H -1.85 -3.02 -3.90
H 1.81 -1.59 0.75
C -0.25 1.85 1.93
C 1.09 2.23 1.95
H 0.85 -4.45 -1.40
O 0.28 0.35 0.20
H -1.70 0.71 -3.60
H 1.09 4.11 4.75
H 3.31 -2.78 -0.75
C 1.59 -3.70 -1.70
H 2.49 -3.97 0.28
C 1.06 -1.40 -1.15
O -0.55 -2.86 -2.37
C -2.30 -1.21 -2.84
H 3.14 4.26 3.47
C 2.33 -3.19 -0.46
H 0.31 0.22 -2.77
O -1.89 0.84 0.51
C -1.14 2.28 2.94
H -0.98 -1.06 -0.60
N 1.41 -2.17 0.03
H 1.90 -0.78 -1.50
C -2.59 1.90 2.99
H 1.19 -2.15 -3.20
H -3.02 2.24 3.94
H -3.15 2.35 2.18
C 0.72 3.48 3.96
H -1.26 3.43 4.73
H 1.74 1.88 1.16
H -2.69 -1.61 -1.90
H -2.44 0.77 -2.01
C 1.59 3.06 2.95
H -0.64 -1.76 -4.12
H -3.16 -1.14 -3.52
N -0.41 0.29 -2.07
C 0.81 -2.48 -2.23
H -2.74 0.83 2.91
C -0.61 3.09 3.94
H 3.39 3.41 2.07
N 2.95 3.40 2.98
H 2.24 -4.14 -2.44
C -1.31 -2.22 -3.39
C -0.12 -0.49 -0.92

Vibrational wavenumbers, cm⁻¹: 15, 31, 45, 64, 87, 97, 122, 131, 158, 178, 196, 202, 227, 256, 265, 276, 301, 317, 327, 330, 348, 376, 395, 437, 448, 464, 476, 490, 503, 532, 561, 590, 606, 640, 654, 698, 706, 713, 774, 781, 800, 818, 834, 862, 877, 894, 899, 904, 945, 948, 960, 962, 972, 987, 997, 1025, 1052, 1064, 1069, 1086, 1087, 1104, 1123, 1138, 1161, 1171, 1180, 1187, 1204, 1228, 1234, 1241, 1254, 1265, 1276, 1288, 1300, 1305, 1311, 1322, 1331, 1338, 1350, 1383, 1388, 1393, 1406, 1413, 1419, 1426, 1431, 1447, 1465, 1485, 1486, 1487, 1498, 1499, 1504, 1526, 1533, 1544, 1628, 1657, 1673, 1764, 2896, 2954, 2998, 3027, 3036, 3048, 3051, 3075, 3079, 3084, 3103, 3104, 3124, 3127, 3135, 3139, 3168, 3185, 3198, 3553, 3562, 3580, 3663
Zero-point energy: 10.509 eV
Entropy at 298.15 K (vibrations below 60 cm^-1 counted as 60): 608.0 J/(mol K)
Rotational constants (GHz): 0.500, 0.158, 0.134

## Cc1ccc(/N=C/[C@]2(O[C@@H]3CS3)OC[C@H]3OCCC[C@@]3(Br)S2)o1, C15H18BrNO4S2

41
Cc1ccc(/N=C/[C@]2(O[C@@H]3CS3)OC[C@H]3OCCC[C@@]3(Br)S2)o1 C15H18BrNO4S2
H 1.43 -4.20 -2.39
H -2.45 3.21 2.67
C 0.42 0.42 -0.20
C -0.74 0.05 -2.26
C -3.34 2.73 0.76
S -1.17 0.36 0.78
N 1.09 -1.82 -0.85
O 2.23 -3.28 0.64
H 1.67 3.22 0.83
H -2.49 4.70 0.50
C -1.11 1.95 1.61
H -3.07 3.96 -1.01
C 0.92 2.71 0.24
H -4.30 3.13 1.06
O -1.28 3.30 -0.40
Br -0.04 1.87 3.27
H 4.24 -4.45 2.08
H -3.52 1.85 0.14
H -0.77 -1.01 -2.07
H -0.43 3.95 1.36
O 1.29 1.34 0.35
C -0.48 3.05 0.74
H -3.00 1.54 2.55
H 2.73 -6.12 -0.90
C 1.79 -4.13 -1.38
H 0.99 3.04 -0.80
H -0.41 1.44 -3.90
C 2.71 -4.56 0.61
C -2.53 2.35 1.99
C -0.95 0.54 -3.63
H 2.68 -4.99 2.69
C -2.58 3.76 -0.06
H 1.47 -1.04 1.05
C 2.46 -5.12 -0.60
S -2.37 0.81 -2.53
C 1.67 -3.04 -0.58
O 0.23 0.74 -1.54
H 3.67 -6.08 1.71
C 1.06 -0.92 0.05
C 3.36 -5.05 1.84
H -1.09 -0.19 -4.42

Vibrational wavenumbers, cm⁻¹: 21, 24, 31, 37, 61, 79, 86, 109, 112, 144, 145, 157, 180, 193, 216, 228, 257, 263, 279, 297, 335, 339, 355, 358, 367, 392, 427, 445, 476, 494, 526, 562, 591, 600, 626, 632, 648, 669, 684, 702, 736, 767, 801, 818, 849, 856, 876, 888, 903, 922, 934, 954, 960, 970, 982, 984, 1020, 1025, 1032, 1040, 1054, 1066, 1069, 1096, 1109, 1133, 1150, 1168, 1177, 1183, 1218, 1229, 1235, 1238, 1250, 1273, 1280, 1312, 1314, 1347, 1356, 1360, 1377, 1384, 1392, 1397, 1414, 1422, 1423, 1478, 1480, 1483, 1488, 1495, 1500, 1504, 1597, 1653, 1677, 2976, 2977, 3041, 3046, 3054, 3083, 3095, 3109, 3112, 3119, 3121, 3133, 3146, 3152, 3206, 3230, 3260, 3276
Zero-point energy: 8.640 eV
Entropy at 298.15 K (vibrations below 60 cm^-1 counted as 60): 657.2 J/(mol K)
Rotational constants (GHz): 0.267, 0.132, 0.098

## Cc1ccc(/N=C\[C@]2(O[C@H]3CS3)OC[C@H]3OCCC[C@@]3(Br)S2)o1, C15H18BrNO4S2

41
Cc1ccc(/N=C\[C@]2(O[C@H]3CS3)OC[C@H]3OCCC[C@@]3(Br)S2)o1 C15H18BrNO4S2
C -4.51 0.23 -1.51
C -1.87 1.18 -0.58
H 3.10 -0.82 -1.26
H 3.61 -3.28 -1.11
O 0.18 0.23 -2.11
H 2.07 -1.55 4.76
C 2.58 -2.97 -1.18
C 3.81 1.17 2.21
H 1.76 1.85 -1.69
O 1.94 0.01 1.83
H 1.86 -3.57 -0.64
H -5.25 1.66 -0.07
C 3.55 0.34 3.34
H -2.45 1.10 -2.66
H -1.03 -1.41 -1.71
H -4.89 0.48 -2.50
Br -1.32 3.01 -1.12
H -3.03 2.14 0.96
C 2.28 -1.53 -1.25
H 4.62 1.86 2.06
C 2.81 0.93 1.31
H -1.09 -0.74 -3.35
S -0.62 0.41 0.44
N 2.64 1.52 0.10
C 1.59 -1.33 3.81
H 1.49 -2.26 3.24
C -3.14 1.31 0.27
C -1.03 -0.49 -2.30
H 4.13 0.25 4.24
S 2.03 -2.41 -2.82
H -4.19 2.37 -1.27
C -4.34 1.49 -0.65
H -5.19 -0.47 -1.04
C 0.69 0.16 -0.83
O -3.28 -0.48 -1.63
C -2.19 0.38 -1.87
H -3.26 0.40 0.85
C 2.40 -0.34 3.06
C 1.76 1.24 -0.79
H 0.59 -0.95 4.00
O 1.17 -1.13 -0.53

Vibrational wavenumbers, cm⁻¹: 16, 31, 35, 41, 52, 58, 89, 96, 123, 143, 150, 169, 182, 193, 204, 224, 237, 266, 280, 302, 316, 338, 362, 373, 384, 434, 444, 457, 482, 522, 558, 594, 612, 621, 628, 635, 646, 672, 683, 694, 716, 726, 798, 807, 843, 857, 868, 877, 918, 925, 927, 942, 955, 986, 990, 998, 1020, 1037, 1039, 1046, 1066, 1066, 1068, 1076, 1095, 1119, 1134, 1155, 1166, 1180, 1186, 1219, 1223, 1232, 1237, 1260, 1268, 1289, 1302, 1352, 1361, 1363, 1385, 1389, 1396, 1407, 1413, 1418, 1422, 1479, 1482, 1482, 1499, 1503, 1505, 1520, 1571, 1635, 1670, 3019, 3021, 3044, 3049, 3060, 3080, 3099, 3108, 3118, 3123, 3135, 3145, 3148, 3150, 3159, 3233, 3260, 3275
Zero-point energy: 8.644 eV
Entropy at 298.15 K (vibrations below 60 cm^-1 counted as 60): 656.2 J/(mol K)
Rotational constants (GHz): 0.264, 0.148, 0.123